Bond strengths of C=CCNc1cccc([N+](=O)[O-])c1, calculated (gas phase, 298.15 K, ±2 kJ/mol)

bond: radicals formed; bond dissociation enthalpy (kJ/mol)
C-H: C=CCNc1cc[c]c([N+](=O)[O-])c1 + [H]; 487.4
C-H: C=CCNc1[c]c([N+](=O)[O-])ccc1 + [H]; 482.8
C-H: C=CCNc1[c]ccc([N+](=O)[O-])c1 + [H]; 475.3
C-H: C=CCNc1c[c]cc([N+](=O)[O-])c1 + [H]; 473.5
C-H: [CH]=CCNc1cccc([N+](=O)[O-])c1 + [H]; 467.5
C-H: C=[C]CNc1cccc([N+](=O)[O-])c1 + [H]; 454.3
C-N: C=CC[NH] + O=[N+]([O-])c1c[c]ccc1; 429.8
C-C: [CH]=C + [CH2]Nc1cccc([N+](=O)[O-])c1; 385.2
N-H: C=CC[N]c1cccc([N+](=O)[O-])c1 + [H]; 381.1
C-H: C=C[CH]Nc1cccc([N+](=O)[O-])c1 + [H]; 326.6
C-N: C=CCNc1c[c]ccc1 + O=[N+][O-]; 310.8
C-N: [CH2]C=C + [NH]c1cccc([N+](=O)[O-])c1; 254.9